Computed electron affinities of radicals (isolated molecules, 298.15 K, ±0.5 kcal/mol):

radical: anion | electron affinity (kcal/mol)
CC[N]c1c[nH]cn1: CC[N-]c1c[nH]cn1 | 23.8
CCNC1=C[N]C=N1: CCNc1c[n-]cn1 | 43.0